Bond lengths and angles, computed (isolated molecules, atoms numbered as in the SMILES, hydrogens last)

COC(=O)c1nsnc1NCCC(=O)[C@H]1CC[C@@H]2OCCC[C@@H]2N1:

bond	length (Å)
C1-O2	1.434
O2-C3	1.326
C3=O4	1.215
C3-C5	1.472
C5:N6	1.322
N6:S7	1.615
S7:N8	1.631
N8:C9	1.327
C9-N10	1.352
N10-C11	1.446
C11-C12	1.529
C12-C13	1.515
C13=O14	1.211
C13-C15	1.519
C15-C16	1.541
C16-C17	1.524
C17-C18	1.524
C18-O19	1.422
O19-C20	1.419
C20-C21	1.517
C21-C22	1.524
C22-C23	1.525
C23-N24	1.459
C9:C5	1.441
N24-C15	1.447
C23-C18	1.535

angle	value (degrees)
C1-O2-C3	114.5
O2-C3-O4	124.2
O2-C3-C5	113.6
O4-C3-C5	122.2
C3-C5-N6	123.1
C3-C5-C9	123.4
N6-C5-C9	113.5
C5-N6-S7	107.1
N6-S7-N8	99.7
S7-N8-C9	106.9
N8-C9-N10	122.5
N8-C9-C5	112.7
N10-C9-C5	124.7
C9-N10-C11	121.3

COC(=O)c1oc(COc2cccc3ccncc23)cc1OC:

bond	length (Å)
C1-O2	1.431
O2-C3	1.341
C3=O4	1.207
C3-C5	1.457
C5:O6	1.368
O6:C7	1.345
C7-C8	1.491
C8-O9	1.418
O9-C10	1.362
C10:C11	1.373
C11:C12	1.415
C12:C13	1.368
C13:C14	1.416
C14:C15	1.413
C15:C16	1.369
C16:N17	1.359
N17:C18	1.315
C18:C19	1.417
C7:C20	1.361
C20:C21	1.428
C21-O22	1.340
O22-C23	1.420
C21:C5	1.374
C19:C10	1.425
C19:C14	1.412

angle	value (degrees)
C1-O2-C3	114.0
O2-C3-O4	124.4
O2-C3-C5	111.1
O4-C3-C5	124.5
C3-C5-O6	116.1
C3-C5-C21	134.8
O6-C5-C21	109.1
C5-O6-C7	107.4
O6-C7-C8	116.5
O6-C7-C20	111.3
C8-C7-C20	132.2
C7-C8-O9	112.3
C8-O9-C10	117.5
O9-C10-C11	125.1

COC(=O)c1oc(N(C)CBr)c(F)c1N(CBr)c1nccnn1:

bond	length (Å)
C1-O2	1.434
O2-C3	1.336
C3=O4	1.210
C3-C5	1.456
C5:O6	1.368
O6:C7	1.348
C7-N8	1.379
N8-C9	1.457
N8-C10	1.408
C10-Br11	2.007
C7:C12	1.364
C12-F13	1.328
C12:C14	1.422
C14-N15	1.400
N15-C16	1.422
C16-Br17	1.976
N15-C18	1.381
C18:N19	1.340
N19:C20	1.319
C20:C21	1.394
C21:N22	1.327
N22:N23	1.326
C14:C5	1.367
N23:C18	1.337

angle	value (degrees)
C1-O2-C3	114.0
O2-C3-O4	124.6
O2-C3-C5	112.3
O4-C3-C5	123.2
C3-C5-O6	119.1
C3-C5-C14	131.2
O6-C5-C14	109.6
C5-O6-C7	108.0
O6-C7-N8	116.5
O6-C7-C12	109.3
N8-C7-C12	134.1
C7-N8-C9	115.7
C7-N8-C10	116.6
C9-N8-C10	116.2

COC(=O)c1occ(C(=O)CCOC(F)(F)F)c1C#N:

bond	length (Å)
C1-O2	1.436
O2-C3	1.332
C3=O4	1.201
C3-C5	1.476
C5:O6	1.351
O6:C7	1.344
C7:C8	1.362
C8-C9	1.483
C9=O10	1.212
C9-C11	1.512
C11-C12	1.506
C12-O13	1.438
O13-C14	1.337
C14-F15	1.336
C14-F16	1.320
C14-F17	1.340
C8:C18	1.440
C18-C19	1.422
C19#N20	1.158
C18:C5	1.369

angle	value (degrees)
C1-O2-C3	114.5
O2-C3-O4	126.0
O2-C3-C5	110.1
O4-C3-C5	124.0
C3-C5-O6	116.5
C3-C5-C18	133.5
O6-C5-C18	110.0
C5-O6-C7	107.5
O6-C7-C8	111.3
C7-C8-C9	123.2
C7-C8-C18	105.0
C9-C8-C18	131.8
C8-C9-O10	119.5
C8-C9-C11	118.4

COC(=O)c1occ2nnccc12:

bond	length (Å)
C1-O2	1.434
O2-C3	1.335
C3=O4	1.209
C3-C5	1.456
C5:O6	1.363
O6:C7	1.340
C7:C8	1.377
C8:N9	1.370
N9:N10	1.287
N10:C11	1.391
C11:C12	1.362
C12:C13	1.414
C13:C5	1.375
C13:C8	1.426

angle	value (degrees)
C1-O2-C3	114.1
O2-C3-O4	124.9
O2-C3-C5	113.0
O4-C3-C5	122.1
C3-C5-O6	120.6
C3-C5-C13	130.3
O6-C5-C13	109.1
C5-O6-C7	109.0
O6-C7-C8	109.2
C7-C8-N9	128.5
C7-C8-C13	106.7
N9-C8-C13	124.8
C8-N9-N10	117.2
N9-N10-C11	120.9

COC(=O)c1occc1C(N)=O:

bond	length (Å)
C1-O2	1.435
O2-C3	1.329
C3=O4	1.214
C3-C5	1.466
C5:O6	1.359
O6:C7	1.353
C7:C8	1.354
C8:C9	1.426
C9-C10	1.496
C10-N11	1.345
C10=O12	1.221
C9:C5	1.376

angle	value (degrees)
C1-O2-C3	114.4
O2-C3-O4	123.4
O2-C3-C5	112.2
O4-C3-C5	124.4
C3-C5-O6	115.9
C3-C5-C9	134.0
O6-C5-C9	110.1
C5-O6-C7	107.0
O6-C7-C8	110.9
C7-C8-C9	106.4
C8-C9-C10	119.9
C8-C9-C5	105.6
C10-C9-C5	134.5
C9-C10-N11	117.7